Deprotonation enthalpies (computed, isolated molecules, 298.15 K, ±0.5 kcal/mol)

**CC(=O)CC1NC1[SiH3]**

ion formed: atom; deprotonation enthalpy (kcal/mol)
CC(=O)[CH-]C1NC1[SiH3]: C; 353.1
[CH2-]C(=O)CC1NC1[SiH3]: C; 361.9
CC(=O)CC1[N-]C1[SiH3]: N; 368.0

**CCC=Cc1cccc(N)c1**

CCC=Cc1cccc([NH-])c1: N; 365.1

**Sc1ccnc(-c2ccccc2)c1**

[S-]c1ccnc(-c2ccccc2)c1: S; 329.6

**C#CCCC(Br)(OC)OC**

[C-]#CCCC(Br)(OC)OC: C; 375.5

**CC(=O)N1CCC(C(F)(F)F)CC1**

[CH2-]C(=O)N1CCC(C(F)(F)F)CC1: C; 369.6

**CC(=O)OC1CCCC(N(C)C)C1**

[CH2-]C(=O)OC1CCCC(N(C)C)C1: C; 370.1

**CC(=O)CC(=O)N(C)CCO**

CC(=O)[CH-]C(=O)N(C)CCO: C; 340.0
[CH2-]C(=O)CC(=O)N(C)CCO: C; 351.8
CC(=O)CC(=O)N(C)CC[O-]: O; 357.4

**CSC(=O)CC=O**

CSC(=O)[CH-]C=O: C; 332.9

**N=CC=CCCO**

N=CC=CCC[O-]: O; 367.2

**NC(F)C(=O)OCCc1ccccc1**

N[C-](F)C(=O)OCCc1ccccc1: C; 371.0

**N#CCCCCCl**

N#C[CH-]CCCCl: C; 368.3